# Deprotonation enthalpies, computed (isolated molecules, 298.15 K, ±2 kJ/mol)

## CCOc1cccc(OC(C)=O)c1

ion formed: atom; deprotonation enthalpy (kJ/mol)
[CH2-]C(=O)Oc1cccc(OCC)c1: C; 1510.1

## NC(=O)C1CCOC1

[NH-]C(=O)C1CCOC1: N; 1492.3
NC(=O)[C-]1CCOC1: C; 1555.0

## C=COC(C=CC(F)F)C(=O)O

C=COC(C=CC(F)F)C(=O)[O-]: O; 1379.7
C=CO[C-](C=CC(F)F)C(=O)O: C; 1401.2

## CN(CC(C)(C)C)C(=O)CC1CC1

CN(CC(C)(C)C)C(=O)[CH-]C1CC1: C; 1552.9

## CN(C)c1nc(O)c[nH]1

CN(C)c1nc(O)c[n-]1: N; 1455.3
CN(C)c1nc([O-])c[nH]1: O; 1503.3

## Nc1cc(Br)ccn1

[NH-]c1cc(Br)ccn1: N; 1484.1